# Reaction enthalpies from bond strengths (computed, gas phase, 298.15 K, bond dissociation enthalpies in kJ/mol, ±2 kJ/mol)

CC(=O)C1CCCCN1 + OO (hydrogen peroxide) → CO (methanol) + O=C(O)C1CCCCN1: ΔH -277.3 kJ/mol
  broken: C-C in CC(=O)C1CCCCN1 349.4, O-O in OO (hydrogen peroxide) 209.5
  formed: C-O in CO (methanol) 384.1, C-O in O=C(O)C1CCCCN1 452.1